## Computed reaction thermochemistry (isolated molecules, 298.15 K, ±4 kJ/mol)

{"reaction": "Cc1ccc(C2=CCCS2(=O)=O)cc1 + ClCl (chlorine) = Cc1ccc(C2=CCCS2(=O)=O)cc1Cl + Cl (hydrogen chloride)", "type": "chlorination of the aromatic ring", "reaction_enthalpy_kj_per_mol": -126}
{"reaction": "Cc1ccc(C2=CCCS2(=O)=O)cc1 + ClCl (chlorine) = Cc1ccc(C2=CC(Cl)CS2(=O)=O)cc1 + Cl (hydrogen chloride)", "type": "chlorination of a saturated carbon", "reaction_enthalpy_kj_per_mol": -116}
{"reaction": "Cc1ccc(C2=CCCS2(=O)=O)cc1 + ClCl (chlorine) = Cc1ccc(C2=CCCS2(=O)=O)c(Cl)c1 + Cl (hydrogen chloride)", "type": "chlorination of the aromatic ring", "reaction_enthalpy_kj_per_mol": -117}
{"reaction": "Cc1ccc(C2=CCCS2(=O)=O)cc1 + O[N+](=O)[O-] (nitric acid) = Cc1ccc(C2=CCCS2(=O)=O)cc1[N+](=O)[O-] + O (water)", "type": "nitration of the aromatic ring with nitric acid", "reaction_enthalpy_kj_per_mol": -119}